**Computed bond lengths and angles of CC(=O)OC/C=C/C(=O)CCl (isolated molecules, atoms numbered as in the SMILES, hydrogens last)**

| bond | length (Å) |
| --- | --- |
| C1-C2 | 1.498 |
| C2=O3 | 1.202 |
| C2-O4 | 1.350 |
| O4-C5 | 1.427 |
| C5-C6 | 1.484 |
| C6=C7 | 1.334 |
| C7-C8 | 1.481 |
| C8=O9 | 1.213 |
| C8-C10 | 1.517 |
| C10-Cl11 | 1.782 |
| C1-H12 | 1.088 |
| C1-H13 | 1.084 |
| C1-H14 | 1.088 |
| C5-H15 | 1.091 |
| C5-H16 | 1.091 |
| C6-H17 | 1.084 |
| C7-H18 | 1.080 |
| C10-H19 | 1.088 |
| C10-H20 | 1.084 |

| angle | value (degrees) |
| --- | --- |
| C1-C2-O3 | 126.0 |
| C1-C2-O4 | 110.9 |
| O3-C2-O4 | 123.1 |
| C2-O4-C5 | 114.5 |
| O4-C5-C6 | 109.6 |
| C5-C6-C7 | 125.7 |
| C6-C7-C8 | 119.9 |
| C7-C8-O9 | 123.4 |
| C7-C8-C10 | 117.2 |
| O9-C8-C10 | 119.3 |
| C8-C10-Cl11 | 111.3 |